Calculated electron affinities of radicals (gas phase, 298.15 K, from a machine-learned potential, ±2 kJ/mol)

radical               anion                  electron affinity (kJ/mol)
[C]#CCOS(=O)(=O)O     [C-]#CCOS(=O)(=O)O     426
C=CCCOS([O])(=O)=O    C=CCCOS(=O)(=O)[O-]    465
C=CCOS([O])(=O)=O     C=CCOS(=O)(=O)[O-]     466
CC#CCOS([O])(=O)=O    CC#CCOS(=O)(=O)[O-]    469
C#CCOS([O])(=O)=O     C#CCOS(=O)(=O)[O-]     480
CC(=O)COS([O])(=O)=O  CC(=O)COS(=O)(=O)[O-]  503